## Calculated tautomers (gas phase, 298.15 K, ±1.5 to 3 kJ/mol)

tautomer A: tautomer B, ΔH (A to B) (kJ/mol), ΔG (A to B) (kJ/mol)
- CC(=O)OCNC(=O)C(N)Br: CC(=O)OCN=C(O)C(N)Br, 52.6, 56.8
- CC(=O)OCNC(=O)C(N)Br: C=C(O)OCNC(O)C(=N)Br, 204.1, 209.4
- CC(=O)OCNC(=O)C(N)Br: C=C(O)OCN=C(O)C(N)Br, 173.0, 176.0
- CC(=O)OCNC(=O)C(N)Br: CC(=O)OCNC(O)=C(N)Br, 109.1, 110.7
- O=C(Cc1ccncc1)SCC(F)(F)F: OC(=Cc1ccncc1)SCC(F)(F)F, 62.7, 63.2
- O=C(Cc1ccncc1)SCC(F)(F)F: O=C(C=C1C=CNC=C1)SCC(F)(F)F, 36.0, 36.4
- NC(NC(=O)c1cc(C=O)cnn1)c1nnon1: NC(N=C(O)c1cc(C=O)cnn1)c1nnon1, 53.3, 54.7
- OCc1cccnc1Cc1ccccc1: OCC1=CC=CNC1=Cc1ccccc1, 75.4, 73.9
- CC(C)(C)CC=CS: CC(C)(C)CCC=S, 10.1, 9.8
- CC(=O)CNC(=O)c1cccc(C)c1: C=C(O)CNC(=O)c1cccc(C)c1, 43.4, 50.7
- CC(=O)CNC(=O)c1cccc(C)c1: C=C(O)CN=C(O)c1cccc(C)c1, 109.5, 114.1
- CC(=O)CNC(=O)c1cccc(C)c1: CC(O)=CNC(=O)c1cccc(C)c1, 29.2, 36.2
- CC(=O)CNC(=O)c1cccc(C)c1: CC(O)=CN=C(O)c1cccc(C)c1, 72.6, 76.7